Electron affinities of radicals (calculated, gas phase, 298.15 K, machine-learned potential, ±1.7 kJ/mol)

radical,anion,electron affinity (kJ/mol)
[O]CP,[O-]CP,189
[O]CCP,[O-]CCP,198
[O]CCCP,[O-]CCCP,209
[O]CPCCF,[O-]CPCCF,210
[O]CCPC1CCC1,[O-]CCPC1CCC1,214